Conformers (calculated, isolated molecules, atoms numbered as in the SMILES, hydrogens last, from a machine-learned potential, ±0.4 kJ/mol)

**C=C(C)C[C@@H](Cl)N(C)C**

| conformer | shape | energy above the lowest (kJ/mol) |
| --- | --- | --- |
| 1 | C1-C2-C4-C5 128°; C2-C4-C5-Cl6 -179°; C4-C5-N7-C8 -55° | 0.00 |
| 2 | C1-C2-C4-C5 -96°; C2-C4-C5-Cl6 170°; C4-C5-N7-C8 -60° | 2.90 |
| 3 | C1-C2-C4-C5 -130°; C2-C4-C5-Cl6 63°; C4-C5-N7-C8 -57° | 4.44 |
| 4 | C1-C2-C4-C5 1°; C2-C4-C5-Cl6 173°; C4-C5-N7-C8 176° | 5.31 |
| 5 | C1-C2-C4-C5 -3°; C2-C4-C5-Cl6 75°; C4-C5-N7-C8 -56° | 7.33 |

**C=C(C)C[C@@H](Cl)c1ccc(C)cc1**

| conformer | shape | energy above the lowest (kJ/mol) |
| --- | --- | --- |
| 1 | C1-C2-C4-C5 -85°; C2-C4-C5-Cl6 176°; C4-C5-C7-C8 107° | 0.00 |
| 2 | C1-C2-C4-C5 -85°; C2-C4-C5-Cl6 176°; C4-C5-C7-C8 107° | 0.10 |
| 3 | C1-C2-C4-C5 115°; C2-C4-C5-Cl6 177°; C4-C5-C7-C8 116° | 0.51 |
| 4 | C1-C2-C4-C5 -127°; C2-C4-C5-Cl6 59°; C4-C5-C7-C8 -64° | 1.41 |
| 5 | C1-C2-C4-C5 -5°; C2-C4-C5-Cl6 173°; C4-C5-C7-C8 -38° | 5.10 |

**C=C(C)C[C@@H](Cl)c1ccc(Cl)cc1**

| conformer | shape | energy above the lowest (kJ/mol) |
| --- | --- | --- |
| 1 | C1-C2-C4-C5 -84°; C2-C4-C5-Cl6 176°; C4-C5-C7-C8 106° | 0.00 |
| 2 | C1-C2-C4-C5 114°; C2-C4-C5-Cl6 177°; C4-C5-C7-C8 116° | 0.12 |
| 3 | C1-C2-C4-C5 -126°; C2-C4-C5-Cl6 58°; C4-C5-C7-C8 113° | 1.37 |
| 4 | C1-C2-C4-C5 -7°; C2-C4-C5-Cl6 173°; C4-C5-C7-C8 -38° | 4.85 |
| 5 | C1-C2-C4-C5 87°; C2-C4-C5-Cl6 -74°; C4-C5-C7-C8 88° | 5.85 |

**C=C(C)C[C@@H](Cl)c1ccncc1**

| conformer | shape | energy above the lowest (kJ/mol) |
| --- | --- | --- |
| 1 | C1-C2-C4-C5 113°; C2-C4-C5-Cl6 178°; C4-C5-C7-C8 114° | 0.00 |
| 2 | C1-C2-C4-C5 -127°; C2-C4-C5-Cl6 58°; C4-C5-C7-C8 -70° | 0.95 |
| 3 | C1-C2-C4-C5 -5°; C2-C4-C5-Cl6 173°; C4-C5-C7-C8 147° | 4.90 |
| 4 | C1-C2-C4-C5 87°; C2-C4-C5-Cl6 -73°; C4-C5-C7-C8 86° | 5.44 |
| 5 | C1-C2-C4-C5 105°; C2-C4-C5-Cl6 75°; C4-C5-C7-C8 104° | 6.90 |

**C=C[C@@H](Cl)CCCl**

| conformer | shape | energy above the lowest (kJ/mol) |
| --- | --- | --- |
| 1 | C1-C2-C3-Cl4 120°; C2-C3-C5-C6 178°; C3-C5-C6-Cl7 -63° | 0.00 |
| 2 | C1-C2-C3-Cl4 123°; C2-C3-C5-C6 62°; C3-C5-C6-Cl7 64° | 1.03 |
| 3 | C1-C2-C3-Cl4 -3°; C2-C3-C5-C6 172°; C3-C5-C6-Cl7 -64° | 2.54 |
| 4 | C1-C2-C3-Cl4 -122°; C2-C3-C5-C6 178°; C3-C5-C6-Cl7 -63° | 3.26 |
| 5 | C1-C2-C3-Cl4 119°; C2-C3-C5-C6 177°; C3-C5-C6-Cl7 -176° | 4.30 |

15
C=C[C@@H](Cl)CCCl conformer 1, 0.00 kJ/mol
C 1.0608 -2.4001 -0.2003
C 0.2574 -1.5693 0.4598
C -0.3783 -0.3815 -0.1770
Cl -2.1731 -0.5581 -0.0677
C 0.0391 0.9201 0.4873
C -0.5394 2.1626 -0.1531
Cl 0.0393 2.3530 -1.8359
H 1.5277 -3.2402 0.2920
H 1.2683 -2.2583 -1.2523
H 0.0443 -1.7207 1.5118
H -0.1546 -0.3530 -1.2408
H 1.1291 0.9699 0.4593
H -0.2679 0.8988 1.5357
H -1.6230 2.1215 -0.1993
H -0.2297 3.0553 0.3805

15
C=C[C@@H](Cl)CCCl conformer 2, 1.03 kJ/mol
C -1.4794 -0.7982 1.4561
C -0.2140 -0.4097 1.3142
C 0.1813 0.8048 0.5460
Cl 1.1180 1.9012 1.6255
C 1.0439 0.4875 -0.6673
C 0.3283 -0.3757 -1.6859
Cl -1.0917 0.4662 -2.3782
H -2.2911 -0.2225 1.0317
H -1.7329 -1.6969 1.9984
H 0.5963 -0.9875 1.7446
H -0.6993 1.3666 0.2463
H 1.3680 1.4182 -1.1308
H 1.9374 -0.0472 -0.3358
H 0.9810 -0.6119 -2.5201
H -0.0460 -1.2948 -1.2448

15
C=C[C@@H](Cl)CCCl conformer 3, 2.54 kJ/mol
C 2.4283 0.0825 -1.1549
C 1.3108 -0.5426 -0.7977
C 0.4008 -0.1961 0.3395
Cl 1.0218 1.1714 1.3159
C -1.0006 0.1312 -0.1595
C -2.0249 0.3123 0.9390
Cl -2.2714 -1.2105 1.8468
H 2.7973 0.9376 -0.6089
H 2.9976 -0.2618 -2.0053
H 0.9715 -1.4022 -1.3668
H 0.3482 -1.0350 1.0325
H -0.9554 1.0471 -0.7524
H -1.3211 -0.6773 -0.8195
H -2.9924 0.5847 0.5299
H -1.7105 1.0587 1.6615

15
C=C[C@@H](Cl)CCCl conformer 4, 3.26 kJ/mol
C 1.4024 -1.5826 1.0740
C 1.6473 -0.6202 0.1869
C 0.6228 0.2930 -0.4055
Cl 0.6918 0.0992 -2.2040
C -0.7963 0.0709 0.0751
C -1.8024 1.0467 -0.4956
Cl -1.4419 2.7241 0.0127
H 0.4093 -1.7934 1.4432
H 2.2076 -2.1920 1.4562
H 2.6600 -0.4536 -0.1581
H 0.9115 1.3295 -0.2413
H -1.1129 -0.9399 -0.1911
H -0.8013 0.1509 1.1633
H -2.8017 0.8262 -0.1348
H -1.7962 1.0412 -1.5808

**C=C[C@@H](Cl)CN**

| conformer | shape | energy above the lowest (kJ/mol) |
| --- | --- | --- |
| 1 | C1-C2-C3-Cl4 120°; C2-C3-C5-N6 -180°; C3-C5-N6-H13 -60° | 0.00 |
| 2 | C1-C2-C3-Cl4 123°; C2-C3-C5-N6 64°; C3-C5-N6-H13 -54° | 0.83 |
| 3 | C1-C2-C3-Cl4 125°; C2-C3-C5-N6 67°; C3-C5-N6-H13 -69° | 1.82 |
| 4 | C1-C2-C3-Cl4 121°; C2-C3-C5-N6 -59°; C3-C5-N6-H13 62° | 2.38 |
| 5 | C1-C2-C3-Cl4 -6°; C2-C3-C5-N6 175°; C3-C5-N6-H13 57° | 2.84 |

14
C=C[C@@H](Cl)CN conformer 1, 0.00 kJ/mol
C -0.0249 -0.4361 2.3905
C 0.6342 -0.2244 1.2533
C 0.0361 0.4653 0.0773
Cl 1.0142 1.9348 -0.3018
C -0.0091 -0.4321 -1.1586
N -0.5684 0.1511 -2.3607
H 0.4301 -0.9723 3.2100
H -1.0352 -0.0750 2.5299
H 1.6501 -0.5813 1.1297
H -0.9605 0.8353 0.3137
H -0.5960 -1.3121 -0.8895
H 1.0042 -0.7737 -1.3735
H -1.5256 0.4389 -2.2055
H -0.0493 0.9817 -2.6148

14
C=C[C@@H](Cl)CN conformer 2, 0.83 kJ/mol
C -1.9178 0.7675 0.4091
C -0.7022 0.4791 0.8696
C 0.5434 0.6700 0.0760
Cl 1.6593 1.7481 0.9923
C 1.2730 -0.6448 -0.2038
N 0.5271 -1.5723 -1.0351
H -2.8017 0.5891 1.0035
H -2.0560 1.1983 -0.5736
H -0.5713 0.0585 1.8605
H 0.3261 1.1865 -0.8578
H 1.5011 -1.1230 0.7495
H 2.2231 -0.4220 -0.6863
H -0.3895 -1.7447 -0.6435
H 0.3853 -1.1903 -1.9605

14
C=C[C@@H](Cl)CN conformer 3, 1.82 kJ/mol
C -2.0446 -0.5855 -0.2882
C -0.9146 -0.7391 0.3989
C -0.0471 0.4006 0.8103
Cl 0.1923 0.3391 2.5934
C 1.3204 0.3598 0.1455
N 1.1514 0.5829 -1.2850
H -2.4062 0.3983 -0.5546
H -2.6346 -1.4364 -0.5963
H -0.5588 -1.7272 0.6692
H -0.5307 1.3498 0.5949
H 1.8055 -0.5872 0.4083
H 1.9279 1.1660 0.5528
H 0.6882 -0.2063 -1.7158
H 2.0508 0.6851 -1.7332

14
C=C[C@@H](Cl)CN conformer 4, 2.38 kJ/mol
C -1.6711 -1.5652 0.1212
C -0.7170 -0.8009 -0.4066
C 0.5346 -0.4494 0.3210
Cl 1.9482 -1.0385 -0.6367
C 0.7077 1.0496 0.5786
N 0.7384 1.9151 -0.5829
H -1.5624 -1.9965 1.1078
H -2.5802 -1.7819 -0.4197
H -0.8292 -0.3937 -1.4040
H 0.5806 -0.9871 1.2663
H 1.6311 1.1911 1.1393
H -0.1174 1.3597 1.2225
H -0.1345 1.8747 -1.0903
H 1.4710 1.6229 -1.2165